# Geometry and vibrations, calculated (isolated molecules, Å, at the energy minimum)

## COCN(C(N)=O)C(=O)O, C4H8N2O4

Harmonic vibrations (cm^-1): 72, 89, 104, 123, 159, 234, 298, 326, 428, 458, 481, 486, 533, 618, 644, 705, 772, 792, 808, 903, 944, 1005, 1109, 1152, 1186, 1190, 1201, 1256, 1276, 1363, 1408, 1465, 1488, 1501, 1509, 1514, 1533, 1636, 1735, 1849, 3033, 3095, 3104, 3159, 3161, 3243, 3554, 3701
Zero-point energy: 89.2 kcal/mol
Entropy at 298.15 K (vibrations below 60 cm^-1 counted as 60): 409.7 J/(mol K)
Rotational constants (GHz): 1.640, 1.352, 0.836

18
C4H8N2O4
C 2.0121 -0.9735 0.4217
O 0.6880 -1.4517 0.6295
C -0.1744 -0.4592 1.1165
N -0.5182 0.5386 0.1123
C -1.3085 0.1743 -0.9733
N -1.5307 -1.1564 -1.0948
O -1.7946 0.9938 -1.7484
C -0.0085 1.8565 0.2937
O 0.7619 2.0936 1.1840
O -0.4340 2.7555 -0.5671
H 2.5986 -1.8201 0.0812
H 2.4252 -0.5826 1.3518
H 2.0341 -0.1860 -0.3327
H -1.0816 -0.9730 1.4220
H 0.2671 0.0820 1.9487
H -0.8429 -1.7946 -0.7267
H -2.0214 -1.4169 -1.9311
H -1.0720 2.3197 -1.1873

## O=C(NCC(F)(F)F)OCC1CC1, C7H10F3NO2

Harmonic vibrations (cm^-1): 21, 37, 55, 68, 86, 94, 214, 237, 252, 291, 339, 367, 382, 460, 476, 536, 541, 610, 673, 702, 782, 786, 816, 849, 853, 896, 938, 955, 1010, 1039, 1046, 1065, 1087, 1138, 1193, 1200, 1205, 1216, 1224, 1230, 1260, 1315, 1323, 1340, 1385, 1432, 1444, 1474, 1478, 1499, 1522, 1567, 1795, 3079, 3087, 3136, 3148, 3156, 3158, 3175, 3236, 3252, 3660
Zero-point energy: 111.3 kcal/mol
Entropy at 298.15 K (vibrations below 60 cm^-1 counted as 60): 479.8 J/(mol K)
Rotational constants (GHz): 1.642, 0.372, 0.345

23
C7H10F3NO2
O 0.7800 0.0095 1.3290
C -0.2957 0.4362 0.9826
N -1.4937 0.0084 1.4746
C -1.5630 -1.1441 2.3208
C -1.9626 -2.3864 1.5563
F -3.1706 -2.2362 0.9908
F -2.0315 -3.4386 2.3758
F -1.1046 -2.6782 0.5812
O -0.5012 1.4224 0.0937
C 0.6793 1.9284 -0.5621
C 0.9105 1.2363 -1.8647
C 2.3221 1.1580 -2.3778
C 1.6352 -0.0795 -1.8759
H -2.3245 0.3584 1.0333
H -2.2904 -1.0039 3.1182
H -0.5801 -1.3123 2.7524
H 1.5322 1.8009 0.1015
H 0.4812 2.9884 -0.7030
H 0.1322 1.3731 -2.6024
H 3.1000 1.5826 -1.7605
H 2.4765 1.2646 -3.4398
H 1.9436 -0.4748 -0.9205
H 1.3249 -0.8131 -2.6035

## C=C(/C=C/C(C)(C)C)S(C)(=O)=O, C9H16O2S

Harmonic vibrations (cm^-1): 34, 58, 99, 103, 157, 191, 203, 218, 236, 257, 284, 308, 312, 335, 342, 360, 397, 422, 454, 474, 523, 565, 595, 660, 715, 786, 795, 874, 947, 948, 960, 963, 964, 976, 977, 983, 1013, 1051, 1057, 1170, 1217, 1243, 1283, 1311, 1322, 1350, 1353, 1375, 1398, 1402, 1426, 1432, 1457, 1466, 1486, 1492, 1494, 1510, 1511, 1526, 1637, 1696, 3024, 3028, 3031, 3062, 3103, 3104, 3106, 3108, 3110, 3114, 3153, 3157, 3163, 3168, 3178, 3260
Zero-point energy: 148.7 kcal/mol
Entropy at 298.15 K (vibrations below 60 cm^-1 counted as 60): 488.5 J/(mol K)
Rotational constants (GHz): 1.549, 0.440, 0.404

28
C9H16O2S
C -1.0158 0.8431 3.1357
C -0.9955 0.2411 1.9401
C 0.0971 0.4059 0.9799
C 0.3014 -0.2977 -0.1409
C 1.4376 -0.1077 -1.1094
C 2.2198 -1.4232 -1.1828
C 2.3776 1.0231 -0.7122
C 0.8382 0.1905 -2.4880
S -2.4064 -0.7696 1.5514
C -3.1769 0.1199 0.2332
O -3.2995 -0.7474 2.6716
O -1.9486 -2.0259 1.0313
H -0.1852 1.4646 3.4422
H -1.8449 0.7050 3.8123
H 0.7963 1.1872 1.2552
H -0.3802 -1.1038 -0.3903
H 3.0121 -1.3484 -1.9289
H 1.5653 -2.2493 -1.4623
H 2.6724 -1.6601 -0.2203
H 3.1703 1.1187 -1.4544
H 1.8517 1.9771 -0.6593
H 2.8453 0.8323 0.2541
H 0.2905 1.1334 -2.4783
H 1.6292 0.2616 -3.2357
H 0.1531 -0.6009 -2.7944
H -3.5121 1.0816 0.6103
H -4.0233 -0.4887 -0.0773
H -2.4697 0.2378 -0.5825

## CC(C)[C@@H](CC(F)(F)F)C(=O)O, C7H11F3O2

Harmonic vibrations (cm^-1): 39, 52, 70, 76, 127, 169, 219, 228, 249, 251, 316, 352, 387, 398, 471, 524, 540, 596, 603, 646, 673, 738, 841, 853, 875, 937, 959, 982, 1010, 1048, 1125, 1142, 1160, 1187, 1202, 1217, 1285, 1285, 1310, 1327, 1374, 1385, 1404, 1416, 1432, 1448, 1479, 1494, 1506, 1515, 1518, 1815, 3036, 3038, 3044, 3078, 3091, 3108, 3114, 3118, 3123, 3148, 3767
Zero-point energy: 114.3 kcal/mol
Entropy at 298.15 K (vibrations below 60 cm^-1 counted as 60): 469.3 J/(mol K)
Rotational constants (GHz): 1.145, 0.689, 0.550

23
C7H11F3O2
C 1.3240 -1.8070 0.3052
C 1.1719 -0.4198 -0.3060
C 1.9615 0.6180 0.4833
C -0.3232 -0.0443 -0.4494
C -0.9892 0.2714 0.8850
C -2.4733 0.0374 0.8466
F -3.0690 0.7096 -0.1462
F -2.7624 -1.2610 0.6631
F -3.0573 0.4109 1.9895
C -0.4300 1.1377 -1.3839
O -0.4850 2.2934 -1.0545
O -0.3940 0.7496 -2.6737
H 2.3762 -2.0862 0.3455
H 0.7943 -2.5582 -0.2799
H 0.9397 -1.8400 1.3253
H 1.5724 -0.4595 -1.3218
H 1.8372 1.6209 0.0767
H 3.0220 0.3706 0.4644
H 1.6483 0.6365 1.5280
H -0.8222 -0.8874 -0.9287
H -0.8218 1.3120 1.1545
H -0.6002 -0.3621 1.6792
H -0.4200 1.5575 -3.2022

## CCC(=O)C(=O)CCCO, C7H12O3

Harmonic vibrations (cm^-1): 43, 61, 80, 87, 125, 169, 204, 220, 244, 302, 319, 358, 402, 486, 532, 576, 641, 741, 800, 846, 905, 924, 951, 1009, 1043, 1082, 1101, 1109, 1126, 1176, 1223, 1275, 1279, 1300, 1306, 1366, 1391, 1404, 1423, 1452, 1455, 1464, 1489, 1503, 1509, 1528, 1758, 1767, 3016, 3051, 3052, 3054, 3056, 3068, 3086, 3106, 3121, 3132, 3135, 3857
Zero-point energy: 116.2 kcal/mol
Entropy at 298.15 K (vibrations below 60 cm^-1 counted as 60): 448.4 J/(mol K)
Rotational constants (GHz): 1.910, 0.907, 0.853

22
C7H12O3
C 2.0718 -0.1805 -2.5229
C 1.5109 0.6802 -1.4075
C 0.0748 0.3694 -1.1015
O -0.5956 -0.4308 -1.7167
C -0.5744 1.1714 0.0331
O -0.0970 2.2370 0.3548
C -1.8468 0.6198 0.6237
C -1.7188 -0.7908 1.2022
C -0.6317 -0.8956 2.2461
O 0.6141 -0.7027 1.5774
H 1.5078 -0.0427 -3.4428
H 3.1124 0.0741 -2.7129
H 2.0159 -1.2353 -2.2612
H 1.5694 1.7459 -1.6375
H 2.0667 0.5567 -0.4759
H -2.1708 1.3266 1.3869
H -2.5915 0.6040 -0.1742
H -1.5123 -1.5036 0.4051
H -2.6711 -1.0707 1.6540
H -0.6553 -1.8783 2.7221
H -0.7703 -0.1330 3.0176
H 1.2918 -0.5213 2.2300

## OCCC(O)(O)CO, C4H10O4

Harmonic vibrations (cm^-1): 74, 125, 165, 222, 265, 280, 332, 372, 418, 451, 474, 498, 539, 597, 662, 814, 874, 936, 961, 1022, 1033, 1098, 1099, 1126, 1194, 1213, 1269, 1276, 1328, 1340, 1367, 1396, 1431, 1454, 1469, 1504, 1505, 1528, 3038, 3042, 3059, 3095, 3114, 3126, 3736, 3782, 3807, 3863
Zero-point energy: 96.3 kcal/mol
Entropy at 298.15 K (vibrations below 60 cm^-1 counted as 60): 382.2 J/(mol K)
Rotational constants (GHz): 4.198, 1.248, 1.193

18
C4H10O4
O -0.7064 2.2898 -0.5821
C 0.4758 1.9527 0.1533
C 0.2345 0.6337 0.8547
C -0.0127 -0.5159 -0.1091
O -1.2573 -0.4009 -0.7601
O 1.0441 -0.5140 -1.0385
C -0.0709 -1.8607 0.5963
O -0.2674 -2.8887 -0.3569
H -0.5041 3.0215 -1.1661
H 1.3247 1.8586 -0.5230
H 0.6880 2.7295 0.8901
H -0.6244 0.7201 1.5204
H 1.1145 0.4036 1.4570
H -1.3370 0.5169 -1.0488
H 0.9820 -1.3535 -1.5076
H 0.8795 -2.0610 1.0854
H -0.8698 -1.8481 1.3411
H -1.0930 -2.6836 -0.8062